Conformers (computed, isolated molecules, atoms numbered as in the SMILES, hydrogens last, machine-learned potential, ±0.4 kJ/mol)

NC/C=C/C=C/C=C/[N+](=O)[O-]

| conformer | shape | ΔE (kJ/mol) |
| --- | --- | --- |
| 1 | H12-N1-C2-C3 -70°; N1-C2-C3-C4 -6°; C3-C4-C5-C6 180°; C5-C6-C7-C8 -180°; C7-C8-N9-O10 -180° | 0.0 |
| 2 | H12-N1-C2-C3 59°; N1-C2-C3-C4 0°; C3-C4-C5-C6 -180°; C5-C6-C7-C8 -180°; C7-C8-N9-O10 1° | 0.7 |
| 3 | H12-N1-C2-C3 -63°; N1-C2-C3-C4 -121°; C3-C4-C5-C6 -179°; C5-C6-C7-C8 180°; C7-C8-N9-O10 180° | 7.1 |
| 4 | H12-N1-C2-C3 -68°; N1-C2-C3-C4 127°; C3-C4-C5-C6 -25°; C5-C6-C7-C8 -180°; C7-C8-N9-O10 -1° | 13.3 |
| 5 | H12-N1-C2-C3 -172°; N1-C2-C3-C4 -124°; C3-C4-C5-C6 -27°; C5-C6-C7-C8 180°; C7-C8-N9-O10 0° | 13.6 |

NC/C=C/C=C/C=C\[N+](=O)[O-]

| conformer | shape | ΔE (kJ/mol) |
| --- | --- | --- |
| 1 | H12-N1-C2-C3 68°; N1-C2-C3-C4 -125°; C3-C4-C5-C6 -180°; C5-C6-C7-C8 180°; C7-C8-N9-O10 -177° | 0.0 |
| 2 | H12-N1-C2-C3 59°; N1-C2-C3-C4 0°; C3-C4-C5-C6 -180°; C5-C6-C7-C8 -179°; C7-C8-N9-O10 177° | 0.2 |
| 3 | H12-N1-C2-C3 172°; N1-C2-C3-C4 -6°; C3-C4-C5-C6 179°; C5-C6-C7-C8 -180°; C7-C8-N9-O10 -180° | 0.5 |
| 4 | H12-N1-C2-C3 -53°; N1-C2-C3-C4 117°; C3-C4-C5-C6 -179°; C5-C6-C7-C8 180°; C7-C8-N9-O10 179° | 1.0 |

NC/C=C/C=C\C=C\[N+](=O)[O-]

| conformer | shape | ΔE (kJ/mol) |
| --- | --- | --- |
| 1 | H12-N1-C2-C3 71°; N1-C2-C3-C4 6°; C3-C4-C5-C6 179°; C5-C6-C7-C8 -179°; C7-C8-N9-O10 180° | 0.0 |
| 2 | H12-N1-C2-C3 -68°; N1-C2-C3-C4 125°; C3-C4-C5-C6 180°; C5-C6-C7-C8 -180°; C7-C8-N9-O10 180° | 0.2 |
| 3 | H12-N1-C2-C3 59°; N1-C2-C3-C4 0°; C3-C4-C5-C6 -179°; C5-C6-C7-C8 -179°; C7-C8-N9-O10 -180° | 0.5 |
| 4 | H12-N1-C2-C3 -179°; N1-C2-C3-C4 123°; C3-C4-C5-C6 180°; C5-C6-C7-C8 -180°; C7-C8-N9-O10 0° | 7.2 |
| 5 | H12-N1-C2-C3 -69°; N1-C2-C3-C4 -6°; C3-C4-C5-C6 -43°; C5-C6-C7-C8 173°; C7-C8-N9-O10 -179° | 11.7 |

COc1cn[nH]c1

| conformer | shape | ΔE (kJ/mol) |
| --- | --- | --- |
| 1 | C1-O2-C3-C4 -179° | 0.0 |
| 2 | C1-O2-C3-C4 -1° | 1.4 |

CCOc1c(NC(C)=O)ccc([C@@H](N)OCO)c1F

| conformer | shape | ΔE (kJ/mol) |
| --- | --- | --- |
| 1 | C1-C2-O3-C4 -177°; C2-O3-C4-C5 112°; C4-C5-N6-C7 -175°; C5-N6-C7-C8 177°; C11-C12-C13-N14 124°; hydrogen bond O17-H···N14 2.10 Å | 0.0 |
| 2 | C1-C2-O3-C4 -175°; C2-O3-C4-C5 113°; C4-C5-N6-C7 -176°; C5-N6-C7-C8 -179°; C11-C12-C13-N14 -107° | 0.8 |
| 3 | C1-C2-O3-C4 152°; C2-O3-C4-C5 -136°; C4-C5-N6-C7 -178°; C5-N6-C7-C8 177°; C11-C12-C13-N14 123° | 7.8 |
| 4 | C1-C2-O3-C4 -137°; C2-O3-C4-C5 -121°; C4-C5-N6-C7 179°; C5-N6-C7-C8 178°; C11-C12-C13-N14 -22° | 11.3 |
| 5 | C1-C2-O3-C4 -152°; C2-O3-C4-C5 133°; C4-C5-N6-C7 178°; C5-N6-C7-C8 -176°; C11-C12-C13-N14 -9° | 13.5 |

C[C@@H](CCN)O[C@@H]1CC[C@@H](S(N)(=O)=O)N1C(F)(F)F

| conformer | shape | ΔE (kJ/mol) |
| --- | --- | --- |
| 1 | C1-C2-C3-C4 -58°; C2-C3-C4-N5 -55°; C3-C4-N5-H28 -179°; C1-C2-O6-C7 76°; C2-O6-C7-C8 -117° | 0.0 |
| 2 | C1-C2-C3-C4 -178°; C2-C3-C4-N5 -79°; C3-C4-N5-H28 50°; C1-C2-O6-C7 71°; C2-O6-C7-C8 -111°; hydrogen bond N5-H···O6 2.24 Å | 3.0 |
| 3 | C1-C2-C3-C4 -178°; C2-C3-C4-N5 61°; C3-C4-N5-H28 -82°; C1-C2-O6-C7 66°; C2-O6-C7-C8 -110° | 6.5 |
| 4 | C1-C2-C3-C4 176°; C2-C3-C4-N5 -83°; C3-C4-N5-H28 -76°; C1-C2-O6-C7 74°; C2-O6-C7-C8 175°; hydrogen bond N5-H···O6 2.21 Å | 7.5 |
| 5 | C1-C2-C3-C4 -66°; C2-C3-C4-N5 -176°; C3-C4-N5-H28 57°; C1-C2-O6-C7 77°; C2-O6-C7-C8 -156° | 14.6 |